# Isomers (calculated, isolated molecules, 298.15 K)

## C11H12O2S (±0.2 kcal/mol)

isomer,enthalpy above the lowest of these (kcal/mol)
C=C(/C=C/S(C)(=O)=O)c1ccccc1,0.0
C=C(/C=C\S(C)(=O)=O)c1ccccc1,5.3

## C8H13N6OP (±0.7 kcal/mol)

isomer,enthalpy above the lowest of these (kcal/mol)
C[P@@](C/N=C/[C@@H]1CN1)c1cnnn1C(N)=O,0.0
CP(C)NNc1cc(NN)cc2nnoc12,30.0

## C12H12BrNO3 (±0.3 kcal/mol)

isomer,enthalpy above the lowest of these (kcal/mol)
C=C[C@@H](OC/C=C\Br)c1ccc([N+](=O)[O-])cc1,0.0
C=C[C@@H](OC/C=C/Br)c1ccc([N+](=O)[O-])cc1,0.4

## C8H9ClO (±0.2 kcal/mol)

isomer,enthalpy above the lowest of these (kcal/mol)
C=C/C=C(\CCl)C(=O)C=C,0.0
C=C/C=C(/CCl)C(=O)C=C,1.2

## C9H16O2 (±0.2 kcal/mol)

isomer,enthalpy above the lowest of these (kcal/mol)
C=C[C@@]1(C(C)C)C[C@@H](O)CO1,0.0
C=C[C@@]1(C(C)C)C[C@H](O)CO1,0.6

## C7H11BrO (±0.19 kcal/mol)

isomer,enthalpy above the lowest of these (kcal/mol)
OC[C@@H]1CCC=C[C@@H]1Br,0.0
OC[C@@H]1CCC=C[C@H]1Br,1.2

## C7H10F3N (±0.2 kcal/mol)

isomer,enthalpy above the lowest of these (kcal/mol)
NC/C(=C\C(F)(F)F)C1CC1,0.0
NC/C(=C/C(F)(F)F)C1CC1,0.6

## C8H12O2 (±0.2 kcal/mol)

isomer,enthalpy above the lowest of these (kcal/mol)
C=CC[C@@H](O)[C@H](O)C#CC,0.0
C=CC[C@@H](O)[C@@H](O)C#CC,0.5